## Dissociation curves, calculated (isolated molecules, molecules kept rigid in the shapes that they have in contact, zero with the same shapes far apart, from a machine-learned potential, ±0.1 kcal/mol)

### C=CC/C=C/S and methane (C), S···C

| distance (Å) | interaction energy (kcal/mol) |
| --- | --- |
| 3.70 | -1.0 |
| 3.90 | -1.5 |
| 4.10 | -1.6 |
| 4.30 | -1.6 |
| 4.50 | -1.4 |
| 4.80 | -1.2 |
| 5.10 | -0.9 |
| 5.60 | -0.6 |
| 6.10 | -0.4 |
| 7.10 | -0.2 |
| 8.10 | -0.1 |
| 10.10 | 0.0 |

### dimethyl sulfoxide (CS(C)=O) and hydrogen peroxide (OO), O···H

| distance (Å) | interaction energy (kcal/mol) |
| --- | --- |
| 1.33 | -3.6 |
| 1.53 | -10.9 |
| 1.73 | -12.4 |
| 1.93 | -11.6 |
| 2.13 | -10.0 |
| 2.43 | -7.6 |
| 2.73 | -5.6 |
| 3.23 | -3.4 |
| 3.73 | -2.1 |
| 4.73 | -0.9 |
| 5.73 | -0.5 |
| 7.73 | -0.2 |